# Conformers of CS(=O)(=O)[C@H](N)C[SiH3], computed (isolated molecules, atoms numbered as in the SMILES, hydrogens last, machine-learned potential, ±0.1 kcal/mol)

conformer: shape, ΔE (kcal/mol)
1: C1-S2-C5-N6 -175°; S2-C5-N6-H13 -63°; S2-C5-C7-Si8 171°, 0.00
2: C1-S2-C5-N6 -63°; S2-C5-N6-H13 -55°; S2-C5-C7-Si8 178°, 0.79
3: C1-S2-C5-N6 71°; S2-C5-N6-H13 47°; S2-C5-C7-Si8 -175°, 1.13
4: C1-S2-C5-N6 179°; S2-C5-N6-H13 57°; S2-C5-C7-Si8 56°, 1.27
5: C1-S2-C5-N6 -61°; S2-C5-N6-H13 -56°; S2-C5-C7-Si8 -66°, 2.20

19
CS(=O)(=O)[C@H](N)C[SiH3] conformer 1, 0.00 kcal/mol
C 0.2184 2.3588 -1.0754
S 0.9753 1.4557 0.2422
O 0.9428 2.2838 1.4174
O 2.2316 0.9379 -0.2270
C -0.1188 0.0448 0.5678
N 0.3911 -0.6664 1.7143
C -0.2366 -0.8752 -0.6332
Si -1.1508 -2.4602 -0.1819
H 0.2085 1.7533 -1.9763
H 0.8404 3.2393 -1.2189
H -0.7834 2.6547 -0.7757
H -1.0830 0.4865 0.8267
H 1.3155 -1.0323 1.5142
H 0.4716 -0.0495 2.5134
H -0.7663 -0.3791 -1.4479
H 0.7631 -1.1198 -1.0014
H -0.2775 -3.4118 0.5230
H -2.3220 -2.1287 0.6519
H -1.6199 -3.0916 -1.4331

19
CS(=O)(=O)[C@H](N)C[SiH3] conformer 2, 0.79 kcal/mol
C -0.4689 0.6493 2.6764
S -1.0992 -0.1774 1.2434
O -1.2729 -1.5615 1.5836
O -2.2090 0.5906 0.7473
C 0.2331 -0.0528 0.0189
N 0.5316 1.3059 -0.3540
C -0.1946 -0.8666 -1.1935
Si 1.0822 -0.7550 -2.5694
H 0.4451 0.1595 3.0015
H -0.3116 1.7019 2.4613
H -1.2415 0.5368 3.4333
H 1.1070 -0.5023 0.4938
H -0.3062 1.7773 -0.6732
H 0.9316 1.8409 0.4030
H -1.1570 -0.4948 -1.5565
H -0.3453 -1.9072 -0.9055
H 0.8740 -1.8862 -3.4959
H 0.9672 0.5004 -3.3299
H 2.4344 -0.8588 -1.9844

19
CS(=O)(=O)[C@H](N)C[SiH3] conformer 3, 1.13 kcal/mol
C 2.2172 0.9290 0.3515
S 0.6141 1.6559 0.5386
O 0.4165 2.5843 -0.5389
O 0.5012 2.0976 1.9028
C -0.5714 0.2995 0.3333
N -0.5732 -0.6279 1.4325
C -0.4116 -0.4107 -0.9991
Si -1.7480 -1.7158 -1.2434
H 2.3365 0.1169 1.0637
H 2.3557 0.5957 -0.6719
H 2.9162 1.7283 0.5864
H -1.5088 0.8641 0.3453
H -0.5970 -0.1412 2.3190
H 0.2398 -1.2296 1.4158
H 0.5657 -0.8995 -1.0530
H -0.4527 0.3175 -1.8095
H -3.0498 -1.1583 -0.8313
H -1.4521 -2.9320 -0.4668
H -1.7983 -2.0738 -2.6750

19
CS(=O)(=O)[C@H](N)C[SiH3] conformer 4, 1.27 kcal/mol
C 0.0528 2.2900 -0.1933
S -0.6144 0.8695 -1.0069
O -0.6936 1.1581 -2.4118
O -1.7988 0.4610 -0.2959
C 0.6077 -0.4513 -0.7948
N 0.0999 -1.6397 -1.4305
C 0.9373 -0.6985 0.6706
Si -0.4597 -1.1045 1.8810
H 0.0727 2.1175 0.8788
H 1.0443 2.4953 -0.5889
H -0.6211 3.1093 -0.4331
H 1.4859 -0.1064 -1.3434
H -0.0960 -1.4660 -2.4085
H -0.7643 -1.9331 -0.9897
H 1.4976 0.1466 1.0781
H 1.6204 -1.5502 0.6857
H 0.1894 -1.8030 3.0104
H -1.0998 0.1135 2.4048
H -1.4602 -2.0079 1.2872